Electron affinities of radicals (calculated, gas phase, 298.15 K, ±2 kJ/mol):

radical,anion,electron affinity (kJ/mol)
CN(C=C[CH]C(=O)O)CCCO,CN(C=C[CH-]C(=O)O)CCCO,156.4
CN(C=CCC(=O)O)CCC[O],CN(C=CCC(=O)O)CCC[O-],220.6